**Computed proton affinities (gas phase, 298.15 K, machine-learned potential, ±1.9 kJ/mol)**

Cc1cnc(S(C)(=O)=O)cn1:

| ion formed | atom | proton affinity (kJ/mol) |
| --- | --- | --- |
| Cc1c[nH+]c(S(C)(=O)=O)cn1 | N | 869.7 |
| Cc1cnc(S(C)(=O)=O)c[nH+]1 | N | 868.4 |
| Cc1cnc(S(C)(=O)=[OH+])cn1 | O | 823.4 |

Clc1cnc(Br)cn1:

| ion formed | atom | proton affinity (kJ/mol) |
| --- | --- | --- |
| Clc1c[nH+]c(Br)cn1 | N | 838.8 |
| Clc1cnc(Br)c[nH+]1 | N | 836.2 |

Clc1cnccn1:

| ion formed | atom | proton affinity (kJ/mol) |
| --- | --- | --- |
| Clc1c[nH+]ccn1 | N | 856.1 |
| Clc1cncc[nH+]1 | N | 851.3 |

FC(F)(F)c1cnc(C(F)(F)F)cn1:

| ion formed | atom | proton affinity (kJ/mol) |
| --- | --- | --- |
| FC(F)(F)c1c[nH+]c(C(F)(F)F)cn1 | N | 799.7 |

FC(F)(F)c1cnc(S)cn1:

| ion formed | atom | proton affinity (kJ/mol) |
| --- | --- | --- |
| FC(F)(F)c1c[nH+]c(S)cn1 | N | 841.8 |
| FC(F)(F)c1cnc(S)c[nH+]1 | N | 841.7 |
| FC(F)(F)c1cnc([SH2+])cn1 | S | 719.4 |

Fc1cnc(Br)cn1:

| ion formed | atom | proton affinity (kJ/mol) |
| --- | --- | --- |
| Fc1c[nH+]c(Br)cn1 | N | 831.4 |
| Fc1cnc(Br)c[nH+]1 | N | 814.5 |

Fc1cnc(C(F)(F)F)cn1:

| ion formed | atom | proton affinity (kJ/mol) |
| --- | --- | --- |
| Fc1c[nH+]c(C(F)(F)F)cn1 | N | 807.9 |
| Fc1cnc(C(F)(F)F)c[nH+]1 | N | 795.7 |

Fc1cnc(Cl)cn1:

| ion formed | atom | proton affinity (kJ/mol) |
| --- | --- | --- |
| Fc1c[nH+]c(Cl)cn1 | N | 826.1 |
| Fc1cnc(Cl)c[nH+]1 | N | 811.6 |

Fc1cnc(F)cn1:

| ion formed | atom | proton affinity (kJ/mol) |
| --- | --- | --- |
| Fc1c[nH+]c(F)cn1 | N | 804.2 |

Fc1cnc(S)cn1:

| ion formed | atom | proton affinity (kJ/mol) |
| --- | --- | --- |
| Fc1c[nH+]c(S)cn1 | N | 848.0 |
| Fc1cnc(S)c[nH+]1 | N | 834.9 |
| Fc1cnc([SH2+])cn1 | S | 742.0 |